Conformers, calculated (gas phase, atoms numbered as in the SMILES, hydrogens last, machine-learned potential, ±0.1 kcal/mol)

CC(C)(C)[C@H]1S[C@H](Cl)[C@@](C)(C(F)(F)F)C[C@@H]1O:

conformer: shape | ΔE (kcal/mol)
1: C1-C2-C5-S6 162°; C7-C9-C11-F12 -54°; C15-C16-O17-H35 -59°; C2 on C5 equatorial; Cl8 on C7 axial; C10 on C9 equatorial; C11 on C9 axial; O17 on C16 equatorial | 0.00
2: C1-C2-C5-S6 -174°; C7-C9-C11-F12 -68°; C15-C16-O17-H35 -82°; C2 on C5 axial; Cl8 on C7 equatorial; C10 on C9 axial; C11 on C9 equatorial; O17 on C16 axial | 0.90
3: C1-C2-C5-S6 51°; C7-C9-C11-F12 -66°; C15-C16-O17-H35 -82° | 1.02
4: C1-C2-C5-S6 -52°; C7-C9-C11-F12 -59°; C15-C16-O17-H35 172° | 1.36

CC(C)(C)[C@H]1S[C@@H](Cl)[C@](C)(C(F)(F)F)C[C@H]1O:

1: C1-C2-C5-S6 -171°; C7-C9-C11-F12 -170°; C15-C16-O17-H35 82°; C2 on C5 equatorial; Cl8 on C7 equatorial; C10 on C9 axial; C11 on C9 equatorial; O17 on C16 axial | 0.00
2: C1-C2-C5-S6 -48°; C7-C9-C11-F12 -166°; C15-C16-O17-H35 -53°; C2 on C5 equatorial; Cl8 on C7 equatorial; C10 on C9 axial; C11 on C9 equatorial; O17 on C16 axial | 1.95
3: C1-C2-C5-S6 -62°; C7-C9-C11-F12 170°; C15-C16-O17-H35 65° | 4.88
4: C1-C2-C5-S6 -51°; C7-C9-C11-F12 176°; C15-C16-O17-H35 58° | 5.97
5: C1-C2-C5-S6 -76°; C7-C9-C11-F12 58°; C15-C16-O17-H35 -67° | 7.04

CC(C)(C)[C@H](Br)C[C@H]1CO1:

1: C1-C2-C5-Br6 -57°; C2-C5-C7-C8 -170°; C5-C7-C8-C9 87° | 0.00
2: C1-C2-C5-Br6 177°; C2-C5-C7-C8 61°; C5-C7-C8-C9 -161° | 0.20
3: C1-C2-C5-Br6 -54°; C2-C5-C7-C8 -153°; C5-C7-C8-C9 -18° | 0.45
4: C1-C2-C5-Br6 -174°; C2-C5-C7-C8 -172°; C5-C7-C8-C9 -165° | 1.67

CC(C)(C)[C@H](Br)C[C@@H]1CO1:

1: C1-C2-C5-Br6 66°; C2-C5-C7-C8 -167°; C5-C7-C8-C9 138° | 0.00
2: C1-C2-C5-Br6 -166°; C2-C5-C7-C8 -65°; C5-C7-C8-C9 164° | 2.31
3: C1-C2-C5-Br6 58°; C2-C5-C7-C8 63°; C5-C7-C8-C9 -112° | 2.32
4: C1-C2-C5-Br6 -179°; C2-C5-C7-C8 -100°; C5-C7-C8-C9 -90° | 3.38

c1cc2c(cn1)CCCCS2:

conformer: shape; ΔE (kcal/mol)
1: differs in other angles; 0.00
2: differs in other angles; 1.53
3: differs in other angles; 2.15

O=C(c1ccncc1)[C@H]1CO1:

conformer: shape | ΔE (kcal/mol)
1: O1-C2-C3-C4 164°; O1-C2-C9-C10 -49° | 0.00
2: O1-C2-C3-C4 -170°; O1-C2-C9-C10 39° | 0.13